## Computed bond lengths and angles (gas phase, atoms numbered as in the SMILES, hydrogens last)

### CC(C)[C@@]1(Cc2cnn[nH]2)Sc2nnccc2[C@@]1(F)NO

bond: length (Å)
C1-C2: 1.528
C2-C3: 1.528
C2-C4: 1.547
C4-C5: 1.546
C5-C6: 1.491
C6:C7: 1.373
C7:N8: 1.360
N8:N9: 1.303
N9:N10: 1.341
C4-S11: 1.849
S11-C12: 1.761
C12:N13: 1.319
N13:N14: 1.340
N14:C15: 1.329
C15:C16: 1.401
C16:C17: 1.369
C17-C18: 1.504
C18-F19: 1.378
C18-N20: 1.450
N20-O21: 1.429
C18-C4: 1.558
N10:C6: 1.354
C17:C12: 1.395

angle: value (degrees)
C1-C2-C3: 109.8
C1-C2-C4: 112.4
C3-C2-C4: 112.9
C2-C4-C5: 110.6
C2-C4-S11: 108.2
C2-C4-C18: 114.0
C5-C4-S11: 110.2
C5-C4-C18: 110.1
S11-C4-C18: 103.5
C4-C5-C6: 117.2
C5-C6-C7: 131.7
C5-C6-N10: 125.2
C7-C6-N10: 103.0
C6-C7-N8: 109.2

### CC(C)[C@@]1(Cc2cnn[nH]2)Sc2nnccc2[C@]1(F)NO

bond: length (Å)
C1-C2: 1.529
C2-C3: 1.529
C2-C4: 1.550
C4-C5: 1.546
C5-C6: 1.492
C6:C7: 1.373
C7:N8: 1.360
N8:N9: 1.303
N9:N10: 1.340
C4-S11: 1.848
S11-C12: 1.752
C12:N13: 1.320
N13:N14: 1.339
N14:C15: 1.328
C15:C16: 1.401
C16:C17: 1.372
C17-C18: 1.504
C18-F19: 1.420
C18-N20: 1.422
N20-O21: 1.419
C18-C4: 1.555
N10:C6: 1.354
C17:C12: 1.398

angle: value (degrees)
C1-C2-C3: 109.2
C1-C2-C4: 111.6
C3-C2-C4: 114.7
C2-C4-C5: 112.0
C2-C4-S11: 106.6
C2-C4-C18: 113.4
C5-C4-S11: 109.2
C5-C4-C18: 110.9
S11-C4-C18: 104.3
C4-C5-C6: 116.5
C5-C6-C7: 132.4
C5-C6-N10: 124.6
C7-C6-N10: 103.0
C6-C7-N8: 109.2

### NC[C@@H]1C(=O)NC(=O)[C@H]1CN

bond: length (Å)
N1-C2: 1.461
C2-C3: 1.519
C3-C4: 1.517
C4=O5: 1.207
C4-N6: 1.384
N6-C7: 1.384
C7=O8: 1.207
C7-C9: 1.517
C9-C10: 1.519
C10-N11: 1.461
C9-C3: 1.529

angle: value (degrees)
N1-C2-C3: 110.0
C2-C3-C4: 111.7
C2-C3-C9: 115.6
C4-C3-C9: 104.1
C3-C4-O5: 127.8
C3-C4-N6: 107.1
O5-C4-N6: 125.1
C4-N6-C7: 113.8
N6-C7-O8: 125.1
N6-C7-C9: 107.1
O8-C7-C9: 127.8
C7-C9-C10: 111.8
C7-C9-C3: 104.1
C10-C9-C3: 115.6

### O=[N+]([O-])[C@@]12CCC[C@@H](S)[C@@]1(Cl)CCOC2

bond: length (Å)
O1=N2: 1.217
N2-O3: 1.220
N2-C4: 1.539
C4-C5: 1.531
C5-C6: 1.537
C6-C7: 1.526
C7-C8: 1.531
C8-S9: 1.813
C8-C10: 1.564
C10-Cl11: 1.839
C10-C12: 1.526
C12-C13: 1.521
C13-O14: 1.422
O14-C15: 1.405
C10-C4: 1.551
C15-C4: 1.532

angle: value (degrees)
O1-N2-O3: 124.3
O1-N2-C4: 116.2
O3-N2-C4: 119.5
N2-C4-C5: 107.4
N2-C4-C10: 110.4
N2-C4-C15: 103.3
C5-C4-C10: 112.9
C5-C4-C15: 111.9
C10-C4-C15: 110.4
C4-C5-C6: 113.4
C5-C6-C7: 112.2
C6-C7-C8: 111.3
C7-C8-S9: 112.2
C7-C8-C10: 112.2